# Heats of reaction, calculated (gas phase, 298.15 K, from a machine-learned potential, ±2 kJ/mol)

reaction	type	ΔH (kJ/mol)
C=CCN=CCOC + C (methane) → C=CC (propene) + CN=CCOC	exchange of groups with methane	13
C=CCN=CCOC + C (methane) → C=CCN=CC + COC (dimethyl ether)	exchange of groups with methane	13
C=CCN=CCOC + Cl (hydrogen chloride) → COCC=NCCCCl	addition of hydrogen chloride to the C=C bond	-64
C=CCN=CCOC + ClCl (chlorine) → C=CC(Cl)N=CCOC + Cl (hydrogen chloride)	chlorination of a saturated carbon	-125
C=CCN=CCOC + O (water) → COCC=NCCCO	addition of water to the C=C bond	-42
C=CCN=CCOC + Br (hydrogen bromide) → COCC=NCC(C)Br	addition of hydrogen bromide to the C=C bond	-88
C=CCN=CCOC + ClCl (chlorine) → C=CCN=CCOCCl + Cl (hydrogen chloride)	chlorination of a saturated carbon	-134
C=CCN=CCOC + [H][H] (hydrogen) → C=CCNCCOC	hydrogenation of the C=N bond	-96